Distorted molecules, calculated positions (bohr), displacements from the relaxed shape (bohr), forces (hartree/bohr, ±0.00018) and work on the way back, half of force times distance (hartree). Atoms in the order of the SMILES, hydrogens last

# COC[C@@H]1COC(=O)[C@@H]1C(=O)OC

atom x y z dx dy dz Fx Fy Fz work
C1 4.831 -1.466 1.219 0.000 0.000 0.000 0.0005 0.0005 0.0003 0.0000
O2 2.214 -1.078 1.566 0.000 0.000 0.000 -0.0003 0.0001 0.0002 0.0000
C3 1.701 1.343 2.554 0.000 0.000 0.000 0.0008 -0.0002 0.0002 0.0000
C4 -1.060 1.964 2.133 0.000 0.000 0.000 0.0004 -0.0154 0.0136 0.0000
C5 -2.899 -0.107 2.944 0.000 0.000 0.000 -0.0011 -0.0031 0.0085 0.0000
O6 -5.172 0.364 1.537 0.000 0.000 0.000 -0.0065 -0.0004 0.0057 0.0000
C7 -4.661 1.720 -0.567 0.000 0.000 0.000 -0.0085 -0.0186 0.0030 0.0000
O8 -6.241 2.284 -2.077 0.000 0.000 0.000 0.0036 0.0032 0.0010 0.0000
C9 -1.889 2.219 -0.561 -0.023 -0.195 0.058 0.0172 0.1002 -0.0353 0.0110
C10 -0.396 0.813 -2.480 0.000 0.000 0.000 0.0035 -0.0186 0.0000 0.0000
O11 1.523 1.500 -3.490 0.000 0.000 0.000 -0.0034 0.0031 0.0018 0.0000
O12 -1.473 -1.440 -2.824 0.000 0.000 0.000 0.0026 -0.0062 -0.0067 0.0000
C13 -0.079 -3.121 -4.421 0.000 0.000 0.000 -0.0006 0.0001 -0.0005 0.0000
H14 5.079 -3.389 0.544 0.000 0.000 0.000 -0.0001 -0.0001 0.0000 0.0000
H15 5.860 -1.236 2.998 0.000 0.000 0.000 -0.0002 -0.0001 -0.0005 0.0000
H16 5.580 -0.142 -0.179 0.000 0.000 0.000 0.0000 -0.0002 0.0002 0.0000
H17 2.149 1.395 4.577 0.000 0.000 0.000 -0.0003 0.0002 -0.0004 0.0000
H18 2.873 2.762 1.603 0.000 0.000 0.000 -0.0002 -0.0001 -0.0001 0.0000
H19 -1.492 3.681 3.190 0.000 0.000 0.000 -0.0008 0.0007 -0.0033 0.0000
H20 -3.378 -0.034 4.939 0.000 0.000 0.000 -0.0007 -0.0006 0.0000 0.0000
H21 -2.188 -1.973 2.455 0.000 0.000 0.000 0.0000 0.0003 -0.0001 0.0000
H22 -1.642 4.369 -1.204 0.000 0.000 0.000 -0.0054 -0.0443 0.0126 0.0000
H23 -1.187 -4.839 -4.509 0.000 0.000 0.000 -0.0001 -0.0005 -0.0002 0.0000
H24 1.771 -3.481 -3.600 0.000 0.000 0.000 -0.0003 0.0001 0.0000 0.0000
H25 0.149 -2.302 -6.290 0.000 0.000 0.000 0.0001 -0.0001 0.0000 0.0000

Sum of the work: 0.0110 hartree. Energy above the relaxed shape: 0.0118 hartree

# O=C(O)/C(=C/[C@@H]1CO1)C1CC1

atom x y z dx dy dz Fx Fy Fz work
O1 2.440 -4.389 -3.276 0.011 0.003 0.029 0.0047 -0.0140 -0.0273 0.0004
C2 1.997 -3.805 -1.154 -0.003 -0.086 0.016 -0.0184 0.0432 0.0096 0.0018
O3 3.046 -4.910 0.830 0.031 -0.004 -0.021 -0.0008 -0.0042 0.0180 0.0002
C4 0.293 -1.558 -0.504 -0.030 0.009 0.004 0.0204 -0.0232 -0.0102 0.0004
C5 -0.286 -1.186 1.904 0.032 -0.011 -0.008 -0.0236 0.0272 0.0093 0.0006
C6 -2.131 0.811 2.805 -0.029 0.055 -0.012 0.0217 -0.0300 0.0031 0.0012
C7 -1.512 2.248 5.040 0.004 0.037 -0.069 -0.0129 0.0115 0.0140 0.0003
O8 -3.223 0.172 5.223 0.051 -0.010 0.028 -0.0031 0.0036 -0.0063 0.0002
C9 -0.521 -0.053 -2.713 0.048 -0.004 -0.017 -0.0165 0.0052 0.0045 0.0004
C10 -0.620 2.839 -2.620 0.008 0.046 -0.041 -0.0056 0.0007 0.0194 0.0004
C11 1.322 1.517 -4.120 -0.011 0.037 0.030 0.0260 -0.0048 -0.0292 0.0007
H12 4.021 -6.271 0.158 0.006 -0.002 -0.005 0.0072 -0.0086 -0.0022 0.0000
H13 0.526 -2.337 3.368 0.047 0.031 -0.003 0.0000 -0.0030 0.0030 0.0001
H14 -3.421 1.618 1.503 -0.053 0.025 0.053 -0.0087 0.0028 -0.0115 0.0000
H15 -2.373 4.098 5.357 -0.050 0.020 0.026 0.0035 -0.0051 -0.0027 0.0002
H16 0.217 1.896 6.000 -0.038 0.032 -0.074 0.0146 0.0008 0.0042 0.0004
H17 -2.023 -0.920 -3.804 -0.020 0.028 0.037 0.0038 -0.0004 -0.0029 0.0001
H18 -2.182 3.771 -3.593 -0.026 0.021 -0.059 0.0064 -0.0026 0.0060 0.0003
H19 0.011 3.652 -0.803 0.008 -0.030 0.051 -0.0063 -0.0011 -0.0159 0.0004
H20 3.286 1.550 -3.468 0.037 0.071 -0.017 -0.0098 -0.0006 0.0008 0.0002
H21 1.224 1.480 -6.207 0.069 -0.043 -0.027 -0.0026 0.0026 0.0162 0.0004

Sum of the work: 0.0085 hartree. Energy above the relaxed shape: 0.0085 hartree

# CC#C[C@@H](O)C(=O)CN(C)C

atom x y z dx dy dz Fx Fy Fz work
C1 0.452 7.249 0.896 -0.025 -0.067 0.003 0.0397 0.0393 -0.0096 0.0018
C2 1.155 4.888 -0.252 -0.089 -0.049 0.022 -0.0015 0.0188 0.0071 0.0003
C3 1.865 2.998 -1.250 -0.042 0.014 -0.003 0.0133 -0.0403 -0.0207 0.0005
C4 2.683 0.521 -2.417 0.006 -0.060 -0.016 -0.0307 0.0369 0.0027 0.0012
O5 4.107 -0.897 -0.845 -0.071 0.026 -0.048 0.0397 -0.0171 0.0061 0.0018
C6 0.293 -0.834 -3.311 -0.011 -0.004 0.015 0.0103 0.0074 -0.0099 0.0001
O7 -0.687 -0.232 -5.277 0.048 -0.008 -0.015 -0.0064 -0.0004 -0.0029 0.0001
C8 -0.567 -3.020 -1.779 0.017 0.046 -0.016 -0.0126 -0.0440 0.0019 0.0011
N9 -0.580 -2.608 0.919 -0.052 -0.057 -0.024 0.0005 0.0244 0.0067 0.0008
C10 -2.606 -0.825 1.632 -0.035 0.013 -0.007 0.0221 -0.0106 0.0021 0.0005
C11 -0.767 -4.916 2.364 -0.036 -0.021 -0.004 0.0056 0.0107 0.0057 0.0002
H12 -1.209 7.103 1.907 0.077 0.012 -0.019 -0.0391 -0.0040 0.0194 0.0017
H13 1.888 7.943 2.301 -0.030 -0.028 0.096 -0.0092 -0.0097 -0.0156 0.0005
H14 0.228 8.815 -0.525 0.024 0.049 0.016 0.0020 -0.0177 0.0117 0.0003
H15 3.768 0.946 -4.078 -0.026 -0.026 0.006 0.0054 0.0014 -0.0090 0.0001
H16 3.110 -1.405 0.554 0.045 -0.006 -0.027 -0.0147 -0.0035 0.0142 0.0005
H17 0.711 -4.661 -2.160 -0.016 -0.049 -0.003 -0.0025 0.0153 0.0009 0.0004
H18 -2.418 -3.716 -2.491 0.047 -0.100 -0.050 0.0033 0.0084 0.0009 0.0004
H19 -2.425 0.888 0.567 -0.017 -0.031 -0.015 0.0021 0.0092 -0.0051 0.0001
H20 -4.414 -1.640 1.245 0.018 0.037 -0.019 -0.0181 -0.0067 -0.0005 0.0003
H21 -2.407 -0.389 3.624 0.027 0.010 -0.018 -0.0024 0.0005 0.0020 0.0000
H22 0.821 -6.080 1.932 -0.032 0.046 0.020 0.0109 -0.0115 -0.0060 0.0005
H23 -0.599 -4.487 4.380 0.079 -0.012 0.000 -0.0067 0.0003 -0.0035 0.0003
H24 -2.483 -5.932 1.948 0.015 -0.028 -0.006 -0.0110 -0.0071 0.0017 0.0000

Sum of the work: 0.0136 hartree. Energy above the relaxed shape: 0.0135 hartree

# CSCC(=C=O)CC(C)=O

atom x y z dx dy dz Fx Fy Fz work
C1 3.502 0.317 3.107 0.039 0.023 -0.029 0.0126 0.0194 0.0148 -0.0003
S2 0.504 1.845 3.488 0.013 -0.086 0.137 0.0041 0.0144 -0.0207 0.0020
C3 0.598 3.506 0.427 0.033 -0.086 0.075 -0.0175 0.0436 -0.0095 0.0025
C4 0.434 1.776 -1.872 0.038 -0.086 0.022 -0.0312 0.0048 0.0331 0.0004
C5 2.358 1.770 -3.376 0.027 0.075 0.073 -0.0533 -0.0134 0.0318 0.0001
O6 3.968 1.608 -4.752 -0.062 -0.016 0.091 0.0707 0.0008 -0.0557 0.0047
C7 -1.913 0.039 -2.168 -0.106 -0.052 -0.049 0.1030 -0.0213 0.0026 0.0050
C8 -1.552 -2.444 -0.787 -0.165 0.002 0.022 0.1328 0.0088 -0.0469 0.0115
C9 -3.589 -3.626 0.338 0.075 0.005 -0.065 -0.0789 -0.0199 0.0514 0.0047
O10 0.642 -3.390 -0.928 -0.017 0.075 -0.072 -0.0551 0.0136 0.0102 -0.0006
H11 3.566 -0.869 4.757 -0.086 -0.039 -0.089 0.0089 -0.0081 0.0048 0.0004
H12 5.152 1.687 3.137 0.136 0.047 0.099 -0.0222 -0.0160 -0.0017 0.0020
H13 3.444 -0.821 1.437 -0.033 0.132 -0.066 0.0035 -0.0065 -0.0101 0.0002
H14 -1.240 4.767 0.338 -0.170 -0.082 -0.068 0.0372 -0.0205 0.0079 0.0026
H15 2.357 4.894 0.298 0.101 0.130 0.027 -0.0367 -0.0310 0.0049 0.0038
H16 -3.370 0.900 -1.434 0.121 -0.107 -0.078 -0.0821 0.0524 0.0332 0.0091
H17 -2.172 -0.358 -4.081 0.043 -0.004 0.013 -0.0090 -0.0078 -0.0321 0.0004
H18 -3.148 -5.574 0.973 0.084 -0.033 -0.037 -0.0063 0.0132 -0.0080 0.0003
H19 -5.219 -3.485 -1.037 0.028 0.158 -0.120 0.0121 -0.0084 0.0184 0.0016
H20 -4.182 -2.454 2.098 0.038 0.033 0.074 0.0075 -0.0183 -0.0285 0.0012

Sum of the work: 0.0516 hartree. Energy above the relaxed shape: 0.0504 hartree